A relaxed molecule: computed positions (Å); atoms in the order of the SMILES, hydrogens last

CC#CCC(=O)C[C@@H](O)[C@@H]1CO1:

atom	x (Å)	y (Å)	z (Å)
C1	4.18	1.02	0.82
C2	2.90	0.60	1.38
C3	1.85	0.25	1.87
C4	0.56	-0.15	2.43
C5	-0.63	0.15	1.53
O6	-1.67	0.54	2.01
C7	-0.46	-0.10	0.06
C8	-1.79	-0.10	-0.68
O9	-2.43	1.16	-0.62
C10	-1.58	-0.40	-2.14
C11	-2.49	-1.27	-2.87
O12	-1.22	-1.76	-2.42
H13	4.59	0.24	0.18
H14	4.89	1.23	1.61
H15	4.05	1.92	0.22
H16	0.38	0.34	3.39
H17	0.56	-1.23	2.61
H18	0.19	0.69	-0.34
H19	0.06	-1.04	-0.10
H20	-2.43	-0.88	-0.26
H21	-2.58	1.33	0.31
H22	-1.01	0.34	-2.69
H23	-2.58	-1.17	-3.94
H24	-3.34	-1.69	-2.35

Double bond: C5=O6
Triple bond: C2#C3

C8 [C@@H]: H20, O9, C10 clockwise seen from C7